Distorted molecules: calculated positions (Å), relaxed positions (Å), forces (eV/Å, ±0.009) and work on the way back, half of force times distance (eV); atoms in the order of the SMILES, hydrogens last

## N[C@H](Cl)CBr

10
positions, relaxed positions, forces, work
N -1.03 0.07 -0.91 -1.03 0.06 -0.92 0.73 -0.15 -1.41 0.01
C 0.28 -0.22 -0.44 0.27 -0.22 -0.46 -0.04 -0.31 -1.94 0.02
Cl 0.58 -1.98 -0.10 0.58 -2.00 -0.13 0.00 -0.34 0.01 0.00
C 0.58 0.56 0.76 0.62 0.57 0.78 2.93 1.00 1.71 0.08
Br -0.64 0.27 2.21 -0.62 0.26 2.23 -0.20 -0.04 0.21 0.00
H -1.26 -0.44 -1.76 -1.25 -0.45 -1.76 0.17 0.27 0.51 0.00
H -1.68 -0.15 -0.21 -1.73 -0.15 -0.21 -1.08 -0.27 0.89 0.03
H 1.00 0.01 -1.25 1.00 0.01 -1.23 -0.39 -0.03 0.72 0.01
H 1.64 0.32 1.16 1.60 0.30 1.15 -1.72 0.10 -0.56 0.04
H 0.61 1.63 0.56 0.56 1.63 0.55 -0.38 -0.23 -0.13 0.01

Sum of the work: 0.19 eV. Energy above the relaxed shape: 0.18 eV

## O=C(CBr)/N=C/c1ccccc1

20
positions, relaxed positions, forces, work
O -0.55 -3.46 -0.91 -0.55 -3.46 -0.91 0.01 -0.04 0.02 0.00
C -0.88 -2.42 -1.43 -0.88 -2.42 -1.43 -0.01 0.06 -0.01 0.00
C -1.47 -2.37 -2.82 -1.47 -2.37 -2.82 0.01 -0.01 -0.02 0.00
Br -0.29 -1.36 -3.98 -0.29 -1.36 -3.98 0.00 0.00 0.01 0.00
N -0.84 -1.17 -0.79 -0.84 -1.17 -0.79 0.03 -0.01 0.02 0.00
C 0.23 -0.90 -0.15 0.23 -0.90 -0.15 -0.05 0.00 -0.03 0.00
C 0.40 0.33 0.62 0.40 0.33 0.62 0.01 -0.01 0.01 0.00
C 1.59 0.54 1.31 1.59 0.54 1.31 -0.20 0.26 0.04 0.00
C 1.77 1.70 2.05 1.77 1.70 2.05 -0.63 1.51 0.56 0.00
C 0.77 2.72 2.15 0.76 2.65 2.11 -0.86 -5.93 -3.77 0.29
C -0.43 2.44 1.42 -0.43 2.44 1.42 0.94 0.98 1.00 0.00
C -0.62 1.29 0.68 -0.62 1.29 0.68 0.24 0.09 0.16 0.00
H -2.42 -1.84 -2.82 -2.42 -1.84 -2.82 0.00 0.00 0.00 0.00
H -1.56 -3.37 -3.23 -1.56 -3.37 -3.23 0.00 0.01 0.00 0.00
H 1.08 -1.59 -0.17 1.08 -1.59 -0.17 0.01 -0.01 0.00 0.00
H 2.38 -0.20 1.26 2.38 -0.20 1.26 0.02 0.03 0.02 0.00
H 2.70 1.86 2.59 2.70 1.86 2.59 0.13 -0.12 -0.01 0.00
H 0.90 3.56 2.68 0.90 3.56 2.68 0.49 3.19 2.04 0.00
H -1.22 3.19 1.46 -1.22 3.19 1.46 -0.14 -0.04 -0.09 0.00
H -1.53 1.11 0.13 -1.53 1.11 0.13 0.01 0.04 0.03 0.00

Sum of the work: 0.29 eV. Energy above the relaxed shape: 0.30 eV